**Calculated enthalpies of isomers (gas phase, 298.15 K)**

C8H19NO4S2Si (±0.3 kcal/mol)

| isomer | ΔH relative to the lowest isomer listed (kcal/mol) |
| --- | --- |
| C[Si](C)(C)[C@@]1(O)S[C@@H](CCO)[C@@H]1S(N)(=O)=O | 0.0 |
| C[Si](C)(C)[C@@]1(O)S[C@H](CCO)[C@@H]1S(N)(=O)=O | 3.2 |
| C[Si](C)(C)[C@@]1(O)S[C@@H](CCO)[C@H]1S(N)(=O)=O | 8.2 |
| C[Si](C)(C)[C@@]1(O)S[C@H](CCO)[C@H]1S(N)(=O)=O | 3.0 |

C12H14O4S (±0.3 kcal/mol)

| isomer | ΔH relative to the lowest isomer listed (kcal/mol) |
| --- | --- |
| C=C(CO/C=C\Oc1ccccc1)S(C)(=O)=O | 0.0 |
| C=C(CO/C=C/Oc1ccccc1)S(C)(=O)=O | 1.0 |

C8H14O3S2 (±0.2 kcal/mol)

| isomer | ΔH relative to the lowest isomer listed (kcal/mol) |
| --- | --- |
| CCO[C@@]1(C(=O)OC)C[C@H](SC)S1 | 0.1 |
| CCO[C@@]1(C(=O)OC)C[C@@H](SC)S1 | 0.0 |

C12H11BClF3N2O4 (±0.3 kcal/mol)

| isomer | ΔH relative to the lowest isomer listed (kcal/mol) |
| --- | --- |
| O=C(N[C@@]1(Cl)CC[C@@H](C(=O)F)C1)c1c(F)ncc(B(O)O)c1F | 0.0 |
| O=C(N[C@@]1(Cl)CC[C@H](C(=O)F)C1)c1c(F)ncc(B(O)O)c1F | 0.6 |

C5H9N3O2 (±0.2 kcal/mol)

| isomer | ΔH relative to the lowest isomer listed (kcal/mol) |
| --- | --- |
| NC(=O)C/C=N/CC(N)=O | 0.0 |
| NC(=O)C/C=N\CC(N)=O | 2.4 |

C11H18N4O3S2 (±0.3 kcal/mol)

| isomer | ΔH relative to the lowest isomer listed (kcal/mol) |
| --- | --- |
| ON[C@@]1(SCc2nnns2)CC[C@@H](O)[C@H]2OCCC[C@@H]21 | 0.8 |
| ON[C@@]1(SCc2nnns2)CC[C@@H](O)[C@@H]2OCCC[C@@H]21 | 6.2 |
| ON[C@@]1(SCc2nnns2)CC[C@H](O)[C@@H]2OCCC[C@H]21 | 1.6 |
| ON[C@@]1(SCc2nnns2)CC[C@@H](O)[C@@H]2OCCC[C@H]21 | 0.0 |

C10H19BN2O6 (±0.8 kcal/mol)

| isomer | ΔH relative to the lowest isomer listed (kcal/mol) |
| --- | --- |
| N[C@@H]1CCC[C@H]2N[C@@H](B(O)O)O[C@@]12C[C@H](O)C(=O)O | 0.0 |
| CCO[C@@H](OB(O)O)N1C[C@](C)(C#N)O[C@@H]1OCC | 3.9 |

C8H10N2OS (±0.5 kcal/mol)

| isomer | ΔH relative to the lowest isomer listed (kcal/mol) |
| --- | --- |
| O=C(CC1CCC1)c1ncns1 | 26.0 |
| Cc1nc(CCO)c(CC#N)s1 | 10.8 |
| Cc1snc(OC#N)c1C(C)C | 28.9 |
| CCc1cc(C(C)=O)nc(S)n1 | 0.0 |
| C[S@@](=O)C(=N)Cc1ccncc1 | 32.0 |